# Electron affinities of radicals, calculated (gas phase, 298.15 K, from a machine-learned potential, ±0.5 kcal/mol)

radical: anion | electron affinity (kcal/mol)
CCC(O)[CH]C(=O)OC: CCC(O)[CH-]C(=O)OC | 46.2
CCC(O)[CH]C(=O)O: CCC(O)[CH-]C(=O)O | 49.4
CCC([O])CC(=O)OC: CCC([O-])CC(=O)OC | 52.1
CC([O])CC=[N+]=[N-]: CC([O-])CC=[N+]=[N-] | 54.2
CC([O])CC(=O)N=[N+]=[N-]: CC([O-])CC(=O)N=[N+]=[N-] | 56.8
CC(C)CC(O)C[S]: CC(C)CC(O)C[S-] | 56.9
CC(O)[CH]C(=O)OO: CC(O)[CH-]C(=O)OO | 57.9
CC(O)CC(=O)O[O]: CC(O)CC(=O)O[O-] | 58.8
CC(O)[CH]C(=O)N=[N+]=[N-]: CC(O)[CH-]C(=O)N=[N+]=[N-] | 60.1
[CH2]S(=O)(=O)OCC(C)O: [CH2-]S(=O)(=O)OCC(C)O | 62.7
CC([O])COS(C)(=O)=O: CC([O-])COS(C)(=O)=O | 66.8
CCC(O)CC([O])=O: CCC(O)CC(=O)[O-] | 89.6
CC(O)CP([O])(=O)O: CC(O)CP(=O)([O-])O | 105.6